Reaction energies, calculated (isolated molecules, 298.15 K, machine-learned potential, ±3 kJ/mol)

reaction                                                                                      type                               ΔH (kJ/mol)  ΔG (kJ/mol)  log10 K
O=C(O)c1ccc2cc[nH]c2c1 + chlorine (ClCl) = O=C(O)c1ccc2cc[nH]c2c1Cl + hydrogen chloride (Cl)  chlorination of the aromatic ring  -105.8       -102.9       18.0